Enthalpies of isomers, calculated (isolated molecules, 298.15 K):

C14H17NO3 (±0.3 kcal/mol)

isomer: ΔH relative to the lowest isomer listed (kcal/mol)
C=C[C@H](C[C@H](C=C)[N+](=O)[O-])c1ccc(OC)cc1: 0.5
C=C[C@@H](C[C@H](C=C)[N+](=O)[O-])c1ccc(OC)cc1: 0.0

C7H10F3N (±0.5 kcal/mol)

CN(C)C1=C[C@@H](C(F)(F)F)C1: 29.2
NCC1=CCC[C@@H]1C(F)(F)F: 2.7
N[C@@H]1C=CCC[C@H]1C(F)(F)F: 0.0

C9H14O2 (±0.2 kcal/mol)

C=C(CC)CO/C=C\C(C)=O: 1.9
C=C(CC)CO/C=C/C(C)=O: 0.0

C14H13FO (±0.3 kcal/mol)

Fc1ccc(\C=C/C=C/C=C/[C@@H]2CO2)cc1: 2.3
Fc1ccc(/C=C/C=C/C=C\[C@@H]2CO2)cc1: 1.5
Fc1ccc(/C=C/C=C\C=C\[C@@H]2CO2)cc1: 1.5
Fc1ccc(/C=C/C=C/C=C/[C@@H]2CO2)cc1: 0.0

C12H19N3O (±0.3 kcal/mol)

c1onnc1C[C@@H]1CCC[C@H]2CC[C@H]2NC1: 3.1
c1onnc1C[C@@H]1CCC[C@@H]2CC[C@@H]2NC1: 1.7
c1onnc1C[C@@H]1CCC[C@H]2CC[C@@H]2NC1: 1.3
c1onnc1C[C@@H]1CCC[C@@H]2CC[C@H]2NC1: 0.0

C6H7NO2 (±0.19 kcal/mol)

C#C[C@@H](O)[C@H](O)CC#N: 0.1
C#C[C@@H](O)[C@@H](O)CC#N: 0.0